Acidities, calculated (gas phase, 298.15 K, from a machine-learned potential, ±2 kJ/mol):

CCCC(N)CC(C)=O

ion formed	atom	deprotonation enthalpy (kJ/mol)
[CH2-]C(=O)CC(N)CCC	C	1518.6
CCCC(N)[CH-]C(C)=O	C	1519.0
CCCC([NH-])CC(C)=O	N	1607.2

N#CC1CC(CN)CO1

ion formed	atom	deprotonation enthalpy (kJ/mol)
N#C[C-]1CC(CN)CO1	C	1572.2
N#CC1CC(C[NH-])CO1	N	1595.4

C=CCC(O)C[N+](=O)[O-]

ion formed	atom	deprotonation enthalpy (kJ/mol)
C=CCC(O)[CH-][N+](=O)[O-]	C	1444.6
C=CCC([O-])C[N+](=O)[O-]	O	1489.2

CP(C)COS(=O)(=O)O

ion formed	atom	deprotonation enthalpy (kJ/mol)
CP(C)COS(=O)(=O)[O-]	O	1296.2

COc1cc(O)no1

ion formed	atom	deprotonation enthalpy (kJ/mol)
COc1cc([O-])no1	O	1440.4

O=C(CO)NO

ion formed	atom	deprotonation enthalpy (kJ/mol)
O=C(CO)[N-]O	N	1403.6
O=C(CO)N[O-]	O	1435.4
O=C(C[O-])NO	O	1484.2
O=C([CH-]O)NO	C	1525.2

CCNC(=O)OCSC

ion formed	atom	deprotonation enthalpy (kJ/mol)
CC[N-]C(=O)OCSC	N	1486.8